**Reaction energies (calculated, isolated molecules, 298.15 K, ±0.5 to 1.1 kcal/mol)**

| reaction | type | heat of reaction (kcal/mol) |
| --- | --- | --- |
| SC1CCCNC1COc1nncc2ccccc12 + O[N+](=O)[O-] → O=[N+]([O-])c1nnc(OCC2NCCCC2S)c2ccccc12 + O | nitration of the aromatic ring with nitric acid | -24.6 |
| SC1CCCNC1COc1nncc2ccccc12 + C → CC1NCCCC1S + COc1nncc2ccccc12 | exchange of groups with methane | 5.6 |
| SC1CCNC2CC12 + [H][H] → CC1CNCCC1S | opening of the three-membered ring with hydrogen | -39.0 |
| SC1CCNC2CC12 + ClCl → SC1CCNC2C(Cl)C12 + Cl | chlorination of a saturated carbon | -28.1 |
| SC1CCSO1 + ClCl → SC1(Cl)CCSO1 + Cl | chlorination of a saturated carbon | -29.8 |
| SC1CCSO1 + ClCl → SC1CC(Cl)SO1 + Cl | chlorination of a saturated carbon | -27.7 |
| SC1CNCCCO1 + ClCl → SC1(Cl)CNCCCO1 + Cl | chlorination of a saturated carbon | -31.1 |
| SC1CNCCCO1 + ClCl → SC1CNCC(Cl)CO1 + Cl | chlorination of a saturated carbon | -32.8 |